## Vibrations, computed (isolated molecules, harmonic)

### CCC1=C[C@@H]1OC(F)(F)F, C6H7F3O

Vibrational wavenumbers, cm⁻¹: 28, 54, 78, 138, 181, 207, 256, 361, 388, 438, 460, 570, 609, 656, 686, 736, 759, 800, 874, 955, 1010, 1027, 1036, 1102, 1110, 1141, 1174, 1208, 1255, 1293, 1303, 1375, 1401, 1422, 1479, 1507, 1513, 1814, 3046, 3049, 3082, 3126, 3131, 3152, 3290
Zero-point energy: 325 kJ/mol
Entropy at 298.15 K (vibrations below 60 cm^-1 counted as 60): 416.8 J/(mol K)
Rotational constants (GHz): 2.727, 0.748, 0.675

### CCC1=C[C@@H]1[SiH3], C5H10Si

Vibrational wavenumbers, cm⁻¹: 70, 93, 106, 210, 240, 254, 327, 497, 583, 614, 692, 724, 773, 796, 910, 943, 956, 970, 975, 1026, 1049, 1089, 1100, 1168, 1292, 1309, 1350, 1415, 1485, 1506, 1513, 1842, 2225, 2232, 2239, 3031, 3037, 3044, 3087, 3123, 3129, 3290
Zero-point energy: 337 kJ/mol
Entropy at 298.15 K (vibrations below 60 cm^-1 counted as 60): 372.2 J/(mol K)
Rotational constants (GHz): 4.219, 1.938, 1.451

### CC[C@@H]1C=C1C(=O)OC, C7H10O2

Vibrational wavenumbers, cm⁻¹: 34, 64, 90, 137, 163, 185, 236, 259, 314, 378, 435, 516, 574, 703, 794, 802, 818, 874, 917, 986, 1028, 1055, 1077, 1124, 1145, 1185, 1212, 1228, 1288, 1310, 1347, 1414, 1420, 1477, 1492, 1496, 1507, 1508, 1515, 1748, 1813, 3027, 3036, 3065, 3065, 3082, 3111, 3120, 3148, 3181, 3281
Zero-point energy: 411 kJ/mol
Entropy at 298.15 K (vibrations below 60 cm^-1 counted as 60): 416.8 J/(mol K)
Rotational constants (GHz): 3.373, 0.918, 0.758

### CC[C@@H]1C=C1CN, C6H11N

Vibrational wavenumbers, cm⁻¹: 62, 77, 128, 196, 231, 245, 301, 385, 446, 533, 706, 735, 790, 869, 890, 908, 979, 1011, 1029, 1050, 1118, 1123, 1137, 1184, 1220, 1291, 1345, 1377, 1388, 1410, 1415, 1479, 1491, 1506, 1511, 1669, 1810, 3023, 3032, 3041, 3043, 3067, 3077, 3105, 3113, 3275, 3499, 3582
Zero-point energy: 418 kJ/mol
Entropy at 298.15 K (vibrations below 60 cm^-1 counted as 60): 379.2 J/(mol K)
Rotational constants (GHz): 5.279, 1.396, 1.186

### CC[C@@H]1C=C1Cc1ccccc1, C12H14

Vibrational wavenumbers, cm⁻¹: 34, 42, 62, 103, 156, 219, 236, 276, 322, 346, 410, 446, 473, 493, 603, 628, 689, 710, 723, 765, 800, 832, 859, 866, 919, 936, 963, 988, 1006, 1019, 1029, 1049, 1050, 1067, 1100, 1119, 1138, 1172, 1190, 1199, 1225, 1255, 1293, 1314, 1338, 1346, 1365, 1409, 1414, 1476, 1488, 1490, 1505, 1511, 1533, 1634, 1654, 1814, 3018, 3029, 3036, 3042, 3065, 3083, 3103, 3112, 3172, 3173, 3187, 3196, 3208, 3273
Zero-point energy: 585 kJ/mol
Entropy at 298.15 K (vibrations below 60 cm^-1 counted as 60): 444.7 J/(mol K)
Rotational constants (GHz): 1.524, 0.674, 0.584

### CC[C@@H]1C=C1OC(C)=O, C7H10O2

Vibrational wavenumbers, cm⁻¹: 46, 59, 74, 94, 149, 180, 235, 303, 365, 388, 447, 528, 595, 606, 717, 779, 798, 869, 878, 964, 1014, 1034, 1053, 1070, 1080, 1124, 1143, 1228, 1281, 1309, 1349, 1410, 1412, 1421, 1481, 1486, 1493, 1507, 1513, 1815, 1863, 3029, 3034, 3047, 3068, 3073, 3109, 3114, 3144, 3185, 3312
Zero-point energy: 408 kJ/mol
Entropy at 298.15 K (vibrations below 60 cm^-1 counted as 60): 422.1 J/(mol K)
Rotational constants (GHz): 3.511, 0.854, 0.722